Torsional profiles, calculated (gas phase, the rest relaxed at each angle, atoms numbered as in the SMILES, hydrogens last, ±0.4 kJ/mol)

**C1=N[C@@H]1[C@@H]1CO1**

N2-C3-C4-C5 angle (degrees): relative energy (kJ/mol)
- 0: 0
- 30: 2
- 60: 9
- 90: 17
- 120: 15
- 150: 6
- 180: 4
- 210: 8
- 240: 11
- 270: 8
- 300: 6
- 330: 4

**S=CC[C@@H]1CO1**

C2-C3-C4-C5 angle (degrees): relative energy (kJ/mol)
- 0: 8
- 30: 8
- 60: 11
- 90: 14
- 120: 3
- 150: 0
- 180: 8
- 210: 12
- 240: 6
- 270: 3
- 300: 9
- 330: 12

**O=C1C=CC[C@@H](C(=O)O)C1**

C5-C6-C7-O8 angle (degrees): relative energy (kJ/mol)
- 0: 0
- 30: 5
- 60: 10
- 90: 4
- 120: 1
- 150: 2
- 180: 6
- 210: 9
- 240: 9
- 270: 7
- 300: 3
- 330: 0

**[SiH3]CS**

Si1-C2-S3-H9 angle (degrees): relative energy (kJ/mol)
- 0: 3
- 30: 1
- 60: 0
- 90: 4
- 120: 7
- 150: 4
- 180: 3
- 210: 4
- 240: 7
- 270: 4
- 300: 0
- 330: 1